**Electron affinities of radicals (calculated, isolated molecules, 298.15 K, ±0.5 kcal/mol)**

{"radical": "N#C[CH]C(=O)C=CC#N", "anion": "N#CC=CC(=O)[CH-]C#N", "electron_affinity_kcal_per_mol": 82.7}
{"radical": "Cc1cc([S])no1", "anion": "Cc1cc([S-])no1", "electron_affinity_kcal_per_mol": 61.7}